Enthalpies of isomers of C10H10O3, calculated (isolated molecules, 298.15 K, ±0.2 kcal/mol)

| isomer | enthalpy above the lowest of these (kcal/mol) |
| --- | --- |
| COC(=O)O/C=C\c1ccccc1 | 0.0 |
| COC(=O)O/C=C/c1ccccc1 | 0.2 |